Reaction enthalpies from bond strengths (computed, gas phase, 298.15 K, bond dissociation enthalpies in kcal/mol, from a machine-learned potential, ±0.5 kcal/mol)

CCCC=NC + hydrogen peroxide, OO -> water, O + CCCC=NCO
Broken: H-C in CCCC=NC 89.1, O-O in hydrogen peroxide, OO 50.1
Formed: H-O in water, O 118.6, C-O in CCCC=NCO 85.6
ΔH = 139.2 - 204.2 = -65.0 kcal/mol

CN=C(C#N)CC1CC1 + hydrogen sulfide, S -> mercaptocyclopropane, SC1CC1 + CN=C(C)C#N
Broken: C-C in CN=C(C#N)CC1CC1 88.7, S-H in hydrogen sulfide, S 90.9
Formed: C-S in mercaptocyclopropane, SC1CC1 83.5, C-H in CN=C(C)C#N 92.0
ΔH = 179.6 - 175.5 = 4.1 kcal/mol

CN=C(C)C(F)(F)F + chlorine, ClCl -> hydrogen chloride, Cl + CN=C(CCl)C(F)(F)F
Broken: H-C in CN=C(C)C(F)(F)F 92.6, Cl-Cl in chlorine, ClCl 57.8
Formed: H-Cl in hydrogen chloride, Cl 103.0, C-Cl in CN=C(CCl)C(F)(F)F 70.2
ΔH = 150.4 - 173.2 = -22.8 kcal/mol

CN=C(C)C(N)=O + hydrogen chloride, Cl -> CN=C(C)Cl + formamide, NC=O
Broken: C-C in CN=C(C)C(N)=O 86.4, Cl-H in hydrogen chloride, Cl 103.0
Formed: C-Cl in CN=C(C)Cl 87.3, C-H in formamide, NC=O 93.8
ΔH = 189.4 - 181.1 = 8.3 kcal/mol